## Isomers of C8H11N3O2 (calculated, isolated molecules, 298.15 K, ±0.6 kcal/mol)

isomer: relative enthalpy (kcal/mol)
- Nc1ccc(NC(=O)NCO)cc1: 0.0
- O=C(NCCO)Nc1ccncc1: 9.8
- N[C@@H](O)C(=O)NCc1ccncc1: 9.8
- N[C@@H](C(=O)NCO)c1ccncc1: 13.5
- NCNC(=O)NOc1ccccc1: 44.0
- CONC(=O)Nc1ccc(N)cc1: 44.0